Bond dissociation enthalpy by substituent (calculated, gas phase, 298.15 K, ±2 kJ/mol)

| substituent | molecule | product | bond dissociation enthalpy (kJ/mol) |
| --- | --- | --- | --- |
| fluoro | C#Cc1ccccc1F | C#Cc1cc[c]cc1F + [H] | 474 |
| methoxy | C#Cc1ccccc1OC | C#Cc1cc[c]cc1OC + [H] | 471 |
| methoxycarbonyl | C#Cc1ccccc1C(=O)OC | C#Cc1cc[c]cc1C(=O)OC + [H] | 474 |
| bromo | C#Cc1ccccc1Br | C#Cc1cc[c]cc1Br + [H] | 473 |
| phenyl | C#Cc1ccccc1-c1ccccc1 | C#Cc1cc[c]cc1-c1ccccc1 + [H] | 472 |
| chloro | C#Cc1ccccc1Cl | C#Cc1cc[c]cc1Cl + [H] | 473 |
| carboxy | C#Cc1ccccc1C(=O)O | C#Cc1cc[c]cc1C(=O)O + [H] | 474 |
| amino | C#Cc1ccccc1N | C#Cc1cc[c]cc1N + [H] | 471 |
| cyano | C#Cc1ccccc1C#N | C#Cc1cc[c]cc1C#N + [H] | 476 |
| isopropyl | C#Cc1ccccc1C(C)C | C#Cc1cc[c]cc1C(C)C + [H] | 471 |
| ethyl | C#Cc1ccccc1CC | C#Cc1cc[c]cc1CC + [H] | 472 |
| tert-butyl | C#Cc1ccccc1C(C)(C)C | C#Cc1cc[c]cc1C(C)(C)C + [H] | 471 |
| formyl | C#Cc1ccccc1C=O | C#Cc1cc[c]cc1C=O + [H] | 473 |
| methylthio | C#Cc1ccccc1SC | C#Cc1cc[c]cc1SC + [H] | 472 |
| methyl | C#Cc1ccccc1C | C#Cc1cc[c]cc1C + [H] | 472 |
| acetoxy | C#Cc1ccccc1OC(C)=O | C#Cc1cc[c]cc1OC(C)=O + [H] | 474 |
| acetamido | C#Cc1ccccc1NC(C)=O | C#Cc1cc[c]cc1NC(C)=O + [H] | 472 |
| cyclopropyl | C#Cc1ccccc1C1CC1 | C#Cc1cc[c]cc1C1CC1 + [H] | 471 |
| hydroxy | C#Cc1ccccc1O | C#Cc1cc[c]cc1O + [H] | 472 |
| carbamoyl | C#Cc1ccccc1C(N)=O | C#Cc1cc[c]cc1C(N)=O + [H] | 473 |
| hydroxymethyl | C#Cc1ccccc1CO | C#Cc1cc[c]cc1CO + [H] | 472 |
| trifluoromethyl | C#Cc1ccccc1C(F)(F)F | C#Cc1cc[c]cc1C(F)(F)F + [H] | 475 |
| ethynyl | C#Cc1ccccc1C#C | C#Cc1c[c]ccc1C#C + [H] | 474 |
| methylsulfonyl | C#Cc1ccccc1S(C)(=O)=O | C#Cc1cc[c]cc1S(C)(=O)=O + [H] | 475 |
| mercapto | C#Cc1ccccc1S | C#Cc1cc[c]cc1S + [H] | 472 |
| aminomethyl | C#Cc1ccccc1CN | C#Cc1cc[c]cc1CN + [H] | 472 |
| acetyl | C#Cc1ccccc1C(C)=O | C#Cc1cc[c]cc1C(C)=O + [H] | 473 |
| H | C#Cc1ccccc1 | C#Cc1cc[c]cc1 + [H] | 473 |
| vinyl | C#Cc1ccccc1C=C | C#Cc1cc[c]cc1C=C + [H] | 472 |
| dimethylamino | C#Cc1ccccc1N(C)C | C#Cc1cc[c]cc1N(C)C + [H] | 470 |
| nitro | C#Cc1ccccc1[N+](=O)[O-] | C#Cc1cc[c]cc1[N+](=O)[O-] + [H] | 476 |
| benzyl | C#Cc1ccccc1Cc1ccccc1 | C#Cc1cc[c]cc1Cc1ccccc1 + [H] | 472 |

| substituent | molecule | product | bond dissociation enthalpy (kJ/mol) |
| --- | --- | --- | --- |
| 4-chlorophenyl | C#CCC(OC(C)=O)c1ccc(Cl)cc1 | C#C[CH]C(OC(C)=O)c1ccc(Cl)cc1 + [H] | 379 |
| fluoro | C#CCC(F)OC(C)=O | C#C[CH]C(F)OC(C)=O + [H] | 383 |
| silyl | C#CCC([SiH3])OC(C)=O | C#C[CH]C([SiH3])OC(C)=O + [H] | 371 |
| methyl | C#CCC(C)OC(C)=O | C#C[CH]C(C)OC(C)=O + [H] | 378 |
| H | C#CCCOC(C)=O | C#C[CH]COC(C)=O + [H] | 377 |
| aminomethyl | C#CCC(CN)OC(C)=O | C#C[CH]C(CN)OC(C)=O + [H] | 377 |

| substituent | molecule | product | bond dissociation enthalpy (kJ/mol) |
| --- | --- | --- | --- |
| hydroxy | Oc1ccoc1 | Oc1c[c]oc1 + [H] | 500 |
| bromo | Brc1ccoc1 | Brc1c[c]oc1 + [H] | 502 |
| trifluoromethyl | FC(F)(F)c1ccoc1 | FC(F)(F)c1c[c]oc1 + [H] | 501 |
| nitro | O=[N+]([O-])c1ccoc1 | O=[N+]([O-])c1c[c]oc1 + [H] | 506 |
| methyl | Cc1ccoc1 | Cc1c[c]oc1 + [H] | 500 |
| acetyl | CC(=O)c1ccoc1 | CC(=O)c1c[c]oc1 + [H] | 503 |
| isopropyl | CC(C)c1ccoc1 | CC(C)c1c[c]oc1 + [H] | 499 |
| H | c1ccoc1 | [c]1ccco1 + [H] | 502 |
| chloro | Clc1ccoc1 | Clc1c[c]oc1 + [H] | 502 |
| formyl | O=Cc1ccoc1 | O=Cc1c[c]oc1 + [H] | 504 |
| mercapto | Sc1ccoc1 | Sc1c[c]oc1 + [H] | 502 |
| methylsulfonyl | CS(=O)(=O)c1ccoc1 | CS(=O)(=O)c1c[c]oc1 + [H] | 505 |
| carboxy | O=C(O)c1ccoc1 | O=C(O)c1c[c]oc1 + [H] | 505 |
| acetamido | CC(=O)Nc1ccoc1 | CC(=O)Nc1c[c]oc1 + [H] | 501 |
| dimethylamino | CN(C)c1ccoc1 | CN(C)c1c[c]oc1 + [H] | 499 |
| methylthio | CSc1ccoc1 | CSc1c[c]oc1 + [H] | 499 |
| aminomethyl | NCc1ccoc1 | NCc1c[c]oc1 + [H] | 500 |
| ethyl | CCc1ccoc1 | CCc1c[c]oc1 + [H] | 500 |
| phenyl | c1ccc(-c2ccoc2)cc1 | [c]1cc(-c2ccccc2)co1 + [H] | 501 |
| vinyl | C=Cc1ccoc1 | C=Cc1c[c]oc1 + [H] | 501 |
| ethynyl | C#Cc1ccoc1 | C#Cc1c[c]oc1 + [H] | 503 |
| methoxycarbonyl | COC(=O)c1ccoc1 | COC(=O)c1c[c]oc1 + [H] | 504 |
| hydroxymethyl | OCc1ccoc1 | OCc1c[c]oc1 + [H] | 501 |
| amino | Nc1ccoc1 | Nc1c[c]oc1 + [H] | 499 |
| cyclopropyl | c1cc(C2CC2)co1 | [c]1cc(C2CC2)co1 + [H] | 500 |
| benzyl | c1ccc(Cc2ccoc2)cc1 | [c]1cc(Cc2ccccc2)co1 + [H] | 499 |
| tert-butyl | CC(C)(C)c1ccoc1 | CC(C)(C)c1c[c]oc1 + [H] | 499 |
| methoxy | COc1ccoc1 | COc1c[c]oc1 + [H] | 500 |
| acetoxy | CC(=O)Oc1ccoc1 | CC(=O)Oc1c[c]oc1 + [H] | 501 |
| cyano | N#Cc1ccoc1 | N#Cc1c[c]oc1 + [H] | 506 |
| fluoro | Fc1ccoc1 | Fc1c[c]oc1 + [H] | 501 |